A relaxed molecule, computed positions (Å). Atoms in the order of the SMILES, hydrogens last

26
C11H13NO
C -1.337 -1.414 -2.747
C -0.756 -0.644 -1.831
C 0.184 -1.115 -0.768
C -0.331 -0.794 0.640
C -0.303 0.683 0.915
C -1.466 1.450 0.897
C -1.415 2.823 1.120
C -0.196 3.445 1.361
C 0.971 2.688 1.381
C 0.917 1.317 1.160
O 0.351 -2.534 -0.905
C 1.485 -3.047 -0.417
N 2.387 -2.359 0.148
H -1.149 -2.477 -2.790
H -2.012 -0.988 -3.474
H -0.958 0.420 -1.805
H 1.160 -0.643 -0.895
H -1.345 -1.187 0.736
H 0.310 -1.312 1.351
H -2.417 0.969 0.707
H -2.326 3.404 1.101
H -0.155 4.512 1.532
H 1.923 3.164 1.571
H 1.824 0.725 1.177
H 1.502 -4.122 -0.584
H 3.153 -2.964 0.420

Bonds of each atom but hydrogen, with their lengths:
C1: C2 1.330, H14 1.080, H15 1.080
C2: C1 1.330, C3 1.495, H16 1.083
C3: C2 1.495, C4 1.533, O11 1.435, H17 1.092
C4: C3 1.533, C5 1.503, H18 1.092, H19 1.088
C5: C4 1.503, C6 1.393, C10 1.397
C6: C5 1.393, C7 1.392, H20 1.083
C7: C6 1.392, C8 1.390, H21 1.081
C8: C7 1.390, C9 1.391, H22 1.081
C9: C8 1.391, C10 1.390, H23 1.081
C10: C5 1.397, C9 1.390, H24 1.083
O11: C3 1.435, C12 1.337
C12: O11 1.337, N13 1.267, H25 1.088
N13: C12 1.267, H26 1.013

Double bonds: C1=C2, C12=N13
Aromatic bonds: C5:C6, C5:C10, C6:C7, C7:C8, C8:C9, C9:C10

C3 [C@@H]: H17, C4, O11 clockwise seen from C2

SMILES: C=C[C@@H](Cc1ccccc1)OC=N